# Calculated reaction thermochemistry (isolated molecules, 298.15 K, from a machine-learned potential, ±0.03 eV)

| reaction | type | heat of reaction (eV) | Gibbs energy of reaction (eV) |
| --- | --- | --- | --- |
| C#CCCSCOC(F)(F)F + C (methane) = C#C (acetylene) + CCCSCOC(F)(F)F | exchange of groups with methane | 0.277 | 0.279 |
| C#CCCSCOC(F)(F)F + [H][H] (hydrogen) = C=CCCSCOC(F)(F)F | hydrogenation of the C#C bond to C=C | -1.750 | -1.358 |
| C#CCCSCOC(F)(F)F + ClCl (chlorine) = C#CC(Cl)CSCOC(F)(F)F + Cl (hydrogen chloride) | chlorination of a saturated carbon | -1.111 | -1.060 |
| C#CCCSCOC(F)(F)F + ClCl (chlorine) = C#CCCSC(Cl)OC(F)(F)F + Cl (hydrogen chloride) | chlorination of a saturated carbon | -1.139 | -1.086 |